**House of single atoms of H and O, H8O8, calculated**

Start (Å):
O -1.85 0.02 -0.05
H -0.89 0.02 -0.01
O -0.12 -0.09 0.00
H 0.61 0.10 0.09
O 1.43 -0.04 0.00
H 1.75 0.57 -0.04
O 1.82 1.44 -0.06
H 1.76 2.40 0.02
O 1.17 2.88 -0.02
H 0.60 3.45 -0.03
O 0.08 3.85 0.06
H -0.48 3.62 0.04
O -1.16 3.05 -0.11
H -1.71 2.50 -0.01
O -1.80 1.71 0.03
H -1.74 0.79 -0.01

Relaxed: 2 H2O, 2 HO2 and 2 HO
Energy released: 1993 kcal/mol, ±2%

Relaxed positions (Å):
O (-2.79, -0.37, -1.67); H (-1.08, -0.99, -1.17); O (-0.18, -1.23, -0.85); H (0.79, 0.09, 0.09); O (1.27, 0.77, 0.59); H (1.96, 1.12, 0.02); O (2.90, 2.84, -0.66); H (1.61, 3.77, 0.27); O (2.38, 4.01, -0.30); H (0.21, 3.24, 2.11); O (0.25, 3.07, 1.16); H (0.55, 2.13, 1.05); O (-2.31, 1.59, 0.27); H (-1.21, 3.05, 0.32); O (-1.99, 2.78, -0.24); H (-2.90, 0.40, -1.07)

Heated to 2200 K, 1.5 ps at each temperature: H2O3, 2 H2O (water), HO2 and HO

---

**Tree of single atoms of H, Na and O, Na4H4O4**

Start (Å):
O 0.01 0.01 0.12
H -0.06 1.79 -0.01
Na -0.06 3.45 -0.00
O 0.08 5.28 -0.01
H -0.02 7.08 0.01
Na -0.03 8.93 0.01
O -3.84 3.90 -0.02
H -1.92 3.29 0.02
Na 1.87 3.15 -0.07
O 3.79 3.88 -0.02
H -2.60 6.99 0.07
Na 2.61 7.03 -0.08

Relaxed: Na4H4O4
Energy released: 23.9 eV, ±2%

Relaxed positions (Å):
O 0.67 2.29 -0.38
H 0.19 1.49 -0.59
Na -0.45 4.09 -0.02
O 0.29 6.13 0.68
H -0.01 6.21 1.58
Na -0.88 7.73 -0.29
O -2.70 4.51 -0.34
H -2.96 5.44 -0.34
Na 2.76 2.49 -0.22
O 3.81 4.34 0.25
H -3.36 4.07 -0.87
Na 2.47 6.00 0.57

Heated to 2200 K, 1.5 ps at each temperature: Na4H2O3 and H2O